Calculated deprotonation enthalpies (gas phase, 298.15 K, ±2 kJ/mol)

**N#CCOC(=O)C(O)c1ccccc1**

ion formed: atom, deprotonation enthalpy (kJ/mol)
- N#CCOC(=O)[C-](O)c1ccccc1: C, 1433.1
- N#CCOC(=O)C([O-])c1ccccc1: O, 1480.7
- N#C[CH-]OC(=O)C(O)c1ccccc1: C, 1491.6

**[O-][O+]=CC(F)F**

- [O-][O+]=C[C-](F)F: C, 1411.5

**C=CCNC(=O)OCC(C)(C)C**

- C=CC[N-]C(=O)OCC(C)(C)C: N, 1491.9

**COC(=O)C1CN(C)CCO1**

- COC(=O)[C-]1CN(C)CCO1: C, 1553.2

**SCSCc1ccncc1**

- [S-]CSCc1ccncc1: S, 1415.9